Calculated positions (Å), relaxed molecules. Atoms in no particular order

21
C6H10BrNO3
H -2.096 0.979 0.258
C 1.135 0.182 -1.731
H -0.780 1.635 -0.746
C -0.178 1.031 1.201
H 1.310 -2.377 -2.155
C -0.063 0.831 3.518
O -1.794 -1.351 -0.455
H -0.255 -2.829 -1.441
O 0.987 1.348 1.178
C 0.270 -2.084 -2.026
H -0.744 0.590 4.326
O -0.849 0.754 2.320
H 0.341 1.833 3.637
H -0.204 -1.998 -3.004
Br 0.566 1.093 -3.413
N 0.229 -0.814 -1.317
H 1.255 0.971 -1.003
H 0.754 0.117 3.475
C -0.922 -0.524 -0.616
C -1.053 0.873 -0.020
H 2.091 -0.258 -1.985

Bonds of each atom but hydrogen, with their lengths:
C2: Br15 1.996, N16 1.409, H17 1.080, H21 1.083
C4: O9 1.208, O12 1.334, C20 1.510
C6: H11 1.084, O12 1.435, H13 1.087, H18 1.086
O7: C19 1.213
O9: C4 1.208
C10: H5 1.088, H8 1.083, H14 1.090, N16 1.455
O12: C4 1.334, C6 1.435
Br15: C2 1.996
N16: C2 1.409, C10 1.455, C19 1.379
C19: O7 1.213, N16 1.379, C20 1.524
C20: H1 1.085, H3 1.087, C4 1.510, C19 1.524

Double bonds: C4=O9, O7=C19

SMILES: COC(=O)CC(=O)N(C)CBr

Atoms in the order of the SMILES: C6, O12, C4, O9, C20, C19, O7, N16, C10, C2, Br15

20
C6H11NO2
O 1.250 0.865 -0.859
H 1.969 0.319 2.098
H 1.115 -0.522 -3.257
C 0.194 0.057 -3.316
H 1.721 -0.776 0.740
H -0.279 0.806 3.511
H -1.546 0.495 -2.078
H -1.780 0.363 2.669
N -0.046 -0.045 1.613
O -1.835 0.717 0.429
H 0.474 1.093 -3.492
H 1.383 -1.329 2.385
C 1.336 -0.478 1.706
C -0.758 0.063 2.871
H -0.920 -1.107 -1.854
C -0.667 0.350 0.482
H -0.381 -0.296 -4.169
H -0.748 -0.898 3.385
C 0.133 0.395 -0.824
C -0.616 -0.073 -2.041

Bonds of each atom but hydrogen, with their lengths:
O1: C19 1.212
C4: H3 1.089, H11 1.088, H17 1.088, C20 1.516
N9: C13 1.451, C14 1.450, C16 1.349
O10: C16 1.225
C13: H2 1.091, H5 1.082, N9 1.451, H12 1.090
C14: H6 1.091, H8 1.084, N9 1.450, H18 1.090
C16: N9 1.349, O10 1.225, C19 1.532
C19: O1 1.212, C16 1.532, C20 1.504
C20: C4 1.516, H7 1.090, H15 1.094, C19 1.504

Double bonds: O1=C19, O10=C16

SMILES: CCC(=O)C(=O)N(C)C

Atoms in the order of the SMILES: C4, C20, C19, O1, C16, O10, N9, C14, C13

25
C10H9F3N2O
C -0.300 0.270 -1.467
C -1.503 2.029 0.309
H 0.172 -0.404 -2.169
O 1.421 -0.666 1.824
H -0.995 4.097 -2.171
F 2.688 -3.059 1.961
H -0.342 -2.278 -0.535
C 1.453 -2.977 1.484
C -1.212 0.728 0.698
C 1.191 -1.615 0.824
H 1.033 0.165 1.526
C 2.156 -1.453 -0.291
H -1.986 2.705 1.001
C -0.590 1.565 -1.865
N -1.538 3.745 -1.401
H -0.353 1.885 -2.871
C -0.603 -0.172 -0.178
H -1.474 0.404 1.698
C -1.194 2.465 -0.980
F 0.606 -3.182 2.488
H -1.628 4.423 -0.663
N 2.872 -1.292 -1.184
H -0.907 -1.869 1.089
C -0.249 -1.560 0.278
F 1.284 -3.958 0.595

Bonds of each atom but hydrogen, with their lengths:
C1: H3 1.082, C14 1.385, C17 1.396
C2: C9 1.389, H13 1.081, C19 1.395
O4: C10 1.398, H11 0.964
F6: C8 1.326
C8: F6 1.326, C10 1.536, F20 1.329, F25 1.335
C9: C2 1.389, C17 1.396, H18 1.083
C10: O4 1.398, C8 1.536, C12 1.483, C24 1.541
C12: C10 1.483, N22 1.156
C14: C1 1.385, H16 1.082, C19 1.399
N15: H5 1.006, C19 1.391, H21 1.006
C17: C1 1.396, C9 1.396, C24 1.503
C19: C2 1.395, C14 1.399, N15 1.391
F20: C8 1.329
N22: C12 1.156
C24: H7 1.089, C10 1.541, C17 1.503, H23 1.089
F25: C8 1.335

Triple bond: C12#N22
Aromatic bonds: C1:C14, C1:C17, C2:C9, C2:C19, C9:C17, C14:C19

SMILES: N#C[C@@](O)(Cc1ccc(N)cc1)C(F)(F)F

Atoms in the order of the SMILES: N22, C12, C10, O4, C24, C17, C1, C14, C19, N15, C2, C9, C8, F20, F25, F6

12
C4H5NS2
H -0.565 1.922 -0.761
N -2.657 -1.020 -1.235
C -1.688 -1.408 -0.721
S -0.266 -1.955 0.015
C 0.095 0.660 0.790
H 2.637 -1.668 -0.472
C -0.502 1.745 0.303
H 0.700 -0.069 -1.128
H -0.950 2.476 0.959
C 0.691 -0.385 -0.089
H 0.140 0.472 1.857
S 2.364 -0.769 0.482

Bonds of each atom but hydrogen, with their lengths:
N2: C3 1.163
C3: N2 1.163, S4 1.692
S4: C3 1.692, C10 1.842
C5: C7 1.331, C10 1.490, H11 1.084
C7: H1 1.080, C5 1.331, H9 1.080
C10: S4 1.842, C5 1.490, H8 1.086, S12 1.809
S12: H6 1.339, C10 1.809

Double bond: C5=C7
Triple bond: N2#C3

SMILES: C=C[C@@H](S)SC#N

Atoms in the order of the SMILES: C7, C5, C10, S12, S4, C3, N2

15
C6H7NO
C -0.022 -0.876 -0.936
C -0.855 -0.072 -0.049
H -2.845 0.278 0.569
O 0.478 0.397 1.918
H -0.560 -1.614 -1.518
C 1.308 -0.828 -1.145
H -2.622 -1.030 -0.719
N 2.963 0.748 0.064
H 0.329 1.685 0.298
C -2.180 -0.288 -0.068
C 2.214 0.050 -0.481
H 1.761 -1.503 -1.856
H -1.102 1.529 1.313
H 1.409 0.551 1.744
C -0.276 0.975 0.866

Bonds of each atom but hydrogen, with their lengths:
C1: C2 1.458, H5 1.083, C6 1.347
C2: C1 1.458, C10 1.343, C15 1.506
O4: H14 0.960, C15 1.417
C6: C1 1.347, C11 1.426, H12 1.080
N8: C11 1.160
C10: C2 1.343, H3 1.081, H7 1.082
C11: C6 1.426, N8 1.160
C15: C2 1.506, O4 1.417, H9 1.092, H13 1.090

Double bonds: C1=C6, C2=C10
Triple bond: N8#C11

SMILES: C=C(/C=C\C#N)CO

Atoms in the order of the SMILES: C10, C2, C1, C6, C11, N8, C15, O4

21
C8H11ClSi
H 4.286 -1.015 1.399
Si 3.444 -1.117 0.191
H -3.594 -0.855 0.853
H 1.828 0.614 0.843
C 1.735 -0.426 0.518
H 1.243 0.043 -1.535
H 4.091 -0.368 -0.906
C -1.570 -0.747 0.119
Cl -4.591 1.796 0.687
C -2.812 -0.224 0.457
H -2.263 3.014 -0.387
H -1.387 -1.805 0.259
C -0.825 1.419 -0.576
C 0.801 -0.502 -0.699
C -0.560 0.062 -0.398
H -0.057 2.064 -0.983
C -2.061 1.962 -0.244
H 3.350 -2.537 -0.208
H 1.287 -0.966 1.356
H 0.700 -1.541 -1.018
C -3.045 1.131 0.272

Bonds of each atom but hydrogen, with their lengths:
Si2: H1 1.476, C5 1.872, H7 1.478, H18 1.478
C5: Si2 1.872, H4 1.094, C14 1.536, H19 1.093
C8: C10 1.389, H12 1.083, C15 1.394
Cl9: C21 1.733
C10: H3 1.080, C8 1.389, C21 1.387
C13: C15 1.394, H16 1.082, C17 1.390
C14: C5 1.536, H6 1.091, C15 1.504, H20 1.092
C15: C8 1.394, C13 1.394, C14 1.504
C17: H11 1.081, C13 1.390, C21 1.387
C21: Cl9 1.733, C10 1.387, C17 1.387

Aromatic bonds: C8:C10, C8:C15, C10:C21, C13:C15, C13:C17, C17:C21

SMILES: [SiH3]CCc1ccc(Cl)cc1

Atoms in the order of the SMILES: Si2, C5, C14, C15, C13, C17, C21, Cl9, C10, C8